A relaxed molecule: calculated positions (Å); atoms in the order of the SMILES, hydrogens last

**CC(=O)CC[C@@H](O)C(O)O**

Double bond: C2=O3

22
CC(=O)CC[C@@H](O)C(O)O
C -0.018 3.103 -1.622
C -0.532 1.777 -1.126
O -1.129 1.012 -1.854
C -0.274 1.462 0.331
C -0.675 0.054 0.736
C 0.233 -1.001 0.143
O 1.554 -0.772 0.634
C -0.179 -2.407 0.548
O 0.699 -3.267 -0.151
O -0.081 -2.604 1.927
H 1.070 3.122 -1.551
H -0.323 3.259 -2.652
H -0.395 3.911 -0.993
H -0.825 2.202 0.917
H 0.782 1.640 0.543
H -0.653 -0.037 1.822
H -1.695 -0.145 0.404
H 0.217 -0.943 -0.947
H 2.119 -1.421 0.207
H -1.217 -2.611 0.279
H 0.579 -4.149 0.208
H 0.743 -2.182 2.196